Tautomeric equilibria (calculated, gas phase, 298.15 K, ±1.6 kJ/mol)

| tautomer A | tautomer B | ΔH (A to B) (kJ/mol) | ΔG (A to B) (kJ/mol) | B at equilibrium (%) |
| --- | --- | --- | --- | --- |
| C#CC=C(O)C=[N+]=[N-] | C#CCC(=O)C=[N+]=[N-] | -26 | -26 | >99 |
| C#CCC=C(O)C=[N+]=[N-] | C#CCCC(=O)C=[N+]=[N-] | -63 | -64 | >99 |